**Calculated electron affinities of radicals (isolated molecules, 298.15 K, ±0.02 eV)**

radical,anion,electron affinity (eV)
CC(C)(C)c1ncccc1C[NH],CC(C)(C)c1ncccc1C[NH-],1.291